Addition of water to the C≡N bond with O by substituent, calculated (gas phase, 298.15 K, from a machine-learned potential, ±0.8 kcal/mol)

substituent: molecule, product, reaction enthalpy (kcal/mol)
- carboxy: CC(=O)NCC(C#N)C(=O)O, CC(=O)NCC(C(N)=O)C(=O)O, -28.5
- phenoxy: CC(=O)NCC(C#N)Oc1ccccc1, CC(=O)NCC(Oc1ccccc1)C(N)=O, -24.5
- methoxycarbonyl: COC(=O)C(C#N)CNC(C)=O, COC(=O)C(CNC(C)=O)C(N)=O, -22.2
- 4-methylphenyl: CC(=O)NCC(C#N)c1ccc(C)cc1, CC(=O)NCC(C(N)=O)c1ccc(C)cc1, -19.6
- H: CC(=O)NCCC#N, CC(=O)NCCC(N)=O, -18.9
- tert-butyl: CC(=O)NCC(C#N)C(C)(C)C, CC(=O)NCC(C(N)=O)C(C)(C)C, -16.7